## Reaction energies (calculated, gas phase, 298.15 K, ±0.6 kcal/mol)

| reaction | ΔH (kcal/mol) | Gibbs energy of reaction (kcal/mol) |
| --- | --- | --- |
| CC(=O)NCC(C)CF + methane, C ⇌ ethane, CC + CC(=O)NCCCF | 4.0 | 2.8 |
| CC(=O)NCC(C)CF + methane, C ⇌ CC(=O)NCC(C)C + fluoromethane, CF | 6.2 | 4.5 |
| CC(=O)NCC(C)CF + chlorine, ClCl ⇌ CC(=O)NC(Cl)C(C)CF + hydrogen chloride, Cl | -32.2 | -31.4 |
| CC(=O)NCC(C)CF + water, O ⇌ acetic acid, CC(=O)O + CC(CN)CF | 6.5 | 5.0 |
| C=CSC(C=C)N(C)C + hydrogen bromide, Br ⇌ C=CC(SCCBr)N(C)C | -16.3 | -5.9 |
| C=CSC(C=C)N(C)C + methane, C ⇌ propene, C=CC + C=CSCN(C)C | 3.0 | 0.3 |
| C=CSC(C=C)N(C)C + bromine, BrBr ⇌ C=CSC(C(Br)CBr)N(C)C | -27.7 | -16.4 |
| C=CSC(C=C)N(C)C + water, O ⇌ C=CC(SC(C)O)N(C)C | -12.9 | -1.5 |
| ClCc1cncs1 + chlorine, ClCl ⇌ ClCc1cnc(Cl)s1 + hydrogen chloride, Cl | -26.7 | -26.3 |
| ClCc1cncs1 + nitric acid, O[N+](=O)[O-] ⇌ O=[N+]([O-])c1ncc(CCl)s1 + water, O | -23.0 | -21.8 |
| ClCc1cncs1 + chlorine, ClCl ⇌ ClCc1scnc1Cl + hydrogen chloride, Cl | -28.0 | -27.4 |
| ClCc1cncs1 + chlorine, ClCl ⇌ ClC(Cl)c1cncs1 + hydrogen chloride, Cl | -25.0 | -24.3 |